# Calculated reaction thermochemistry (isolated molecules, 298.15 K, ±0.4 to 1 kcal/mol)

| reaction | type | heat of reaction (kcal/mol) | ΔG (kcal/mol) |
| --- | --- | --- | --- |
| CCNC(=O)c1cccc(C#N)c1 + O (water) -> CCNC(=O)c1cccc(C(N)=O)c1 | addition of water to the C≡N bond | -18.5 | -7.0 |
| CCNC(=O)c1cccc(C#N)c1 + O[N+](=O)[O-] (nitric acid) -> CCNC(=O)c1cccc(C#N)c1[N+](=O)[O-] + O (water) | nitration of the aromatic ring with nitric acid | -20.4 | -18.9 |
| CCNC(=O)c1cccc(C#N)c1 + ClCl (chlorine) -> CCNC(=O)c1cccc(C#N)c1Cl + Cl (hydrogen chloride) | chlorination of the aromatic ring | -24.9 | -24.2 |
| CCNC(=O)c1cccc(C#N)c1 + ClCl (chlorine) -> CCNC(=O)c1ccc(Cl)c(C#N)c1 + Cl (hydrogen chloride) | chlorination of the aromatic ring | -27.2 | -26.5 |
| C=CCC(O)Cl + Br (hydrogen bromide) -> OC(Cl)CCCBr | addition of hydrogen bromide to the C=C bond | -16.2 | -5.9 |
| C=CCC(O)Cl + O (water) -> CC(O)CC(O)Cl | addition of water to the C=C bond | -14.3 | -2.7 |
| C=CCC(O)Cl + Cl (hydrogen chloride) -> OC(Cl)CCCCl | addition of hydrogen chloride to the C=C bond | -14.1 | -3.8 |
| C=CCC(O)Cl + [H][H] (hydrogen) -> CCCC(O)Cl | hydrogenation of the C=C bond | -29.6 | -21.3 |
| CCC1CCN(C2CC2)C1 + [H][H] (hydrogen) -> CCC1CCN(C(C)C)C1 | opening of the three-membered ring with hydrogen | -37.0 | -28.9 |
| CCC1CCN(C2CC2)C1 + ClCl (chlorine) -> CCC1CCN(C2CC2Cl)C1 + Cl (hydrogen chloride) | chlorination of a saturated carbon | -28.4 | -28.1 |
| CCC1CCN(C2CC2)C1 + C (methane) -> CC (ethane) + CC1CCN(C2CC2)C1 | exchange of groups with methane | 2.8 | 1.9 |
| CCC1CCN(C2CC2)C1 + ClCl (chlorine) -> CCC1CCN(C2(Cl)CC2)C1 + Cl (hydrogen chloride) | chlorination of a saturated carbon | -33.5 | -32.6 |
| CC(=O)OCNS(=O)(=O)c1cccc(C=O)c1 + NO (hydroxylamine) -> CC(=O)OCNS(=O)(=O)c1cccc(C=NO)c1 + O (water) | oxime formation | -10.7 | -10.0 |
| CC(=O)OCNS(=O)(=O)c1cccc(C=O)c1 + O[N+](=O)[O-] (nitric acid) -> CC(=O)OCNS(=O)(=O)c1ccc([N+](=O)[O-])c(C=O)c1 + O (water) | nitration of the aromatic ring with nitric acid | -20.5 | -19.4 |
| CC(=O)OCNS(=O)(=O)c1cccc(C=O)c1 + ClCl (chlorine) -> CC(=O)OCNS(=O)(=O)c1ccc(Cl)c(C=O)c1 + Cl (hydrogen chloride) | chlorination of the aromatic ring | -27.0 | -26.5 |
| CC(=O)OCNS(=O)(=O)c1cccc(C=O)c1 + OO (hydrogen peroxide) -> CC(=O)OCNS(=O)(=O)c1cccc(C(=O)O)c1 + O (water) | oxidation of the C(=O)-H group with hydrogen peroxide | -85.0 | -83.8 |
| C#CC(O)(CNC(C)=O)OC + C (methane) -> C#CC(C)(O)OC + CNC(C)=O (N-methylacetamide) | exchange of groups with methane | 7.8 | 3.9 |
| C#CC(O)(CNC(C)=O)OC + ClCl (chlorine) -> C#CC(O)(CNC(=O)CCl)OC + Cl (hydrogen chloride) | chlorination of a saturated carbon | -24.5 | -24.0 |
| C#CC(O)(CNC(C)=O)OC + [H][H] (hydrogen) -> C=CC(O)(CNC(C)=O)OC | hydrogenation of the C#C bond to C=C | -44.5 | -35.4 |
| C#CC(O)(CNC(C)=O)OC + ClCl (chlorine) -> C#CC(O)(CNC(C)=O)OCCl + Cl (hydrogen chloride) | chlorination of a saturated carbon | -28.8 | -28.3 |
| N=C(CC1CCC1)OCCCl + [H][H] (hydrogen) -> CCCCCC(=N)OCCCl | opening of the four-membered ring with hydrogen | -33.6 | -26.2 |
| N=C(CC1CCC1)OCCCl + ClCl (chlorine) -> N=C(CC1CCC1)OC(Cl)CCl + Cl (hydrogen chloride) | chlorination of a saturated carbon | -30.7 | -30.1 |
| N=C(CC1CCC1)OCCCl + O (water) -> N=C(CC1CCC1)OCCO + Cl (hydrogen chloride) | exchange of chlorine for hydroxyl | 4.6 | 5.4 |
| N=C(CC1CCC1)OCCCl + C (methane) -> CCCl (chloroethane) + COC(=N)CC1CCC1 | exchange of groups with methane | 5.1 | 2.5 |